A distorted molecule: computed positions (Å) and forces (meV/Å, ±9); atoms in the order of the SMILES, hydrogens last

C=C[C@H](CO)OC(=O)CN(C)C:

Energy above the relaxed shape: 2155 meV

Positions:
C1 -1.885 -1.645 2.062
C2 -1.278 -1.978 0.978
C3 -1.639 -1.319 -0.296
C4 -1.507 -2.329 -1.446
O5 -0.179 -2.734 -1.577
O6 -0.627 -0.256 -0.653
C7 -0.927 0.963 -0.071
O8 -1.832 1.184 0.585
C9 0.263 1.903 -0.443
N10 1.541 1.285 -0.313
C11 1.878 0.981 0.994
C12 2.524 2.290 -0.703
H13 -2.783 -1.088 2.154
H14 -1.708 -2.176 3.134
H15 -0.338 -2.592 0.928
H16 -2.585 -0.793 -0.304
H17 -1.838 -1.766 -2.394
H18 -2.203 -3.128 -1.249
H19 0.426 -2.008 -1.745
H20 0.071 2.781 0.236
H21 0.125 2.213 -1.447
H22 1.710 1.838 1.817
H23 1.031 0.169 1.465
H24 2.918 0.513 1.197
H25 3.514 1.820 -0.763
H26 2.523 3.170 -0.217
H27 2.419 2.486 -1.812

Forces:
C1 -1031 -2094 5885
C2 2538 -53 -1915
C3 1158 238 -1502
C4 -394 3077 -1309
O5 208 -1435 53
O6 -1508 -406 850
C7 6166 -1960 -3806
O8 -4424 1377 2996
C9 -2164 80 1937
N10 1178 1538 -1026
C11 -1950 -2692 6151
C12 1003 -3488 -5188
H13 -474 869 -574
H14 170 1220 -2704
H15 -1232 503 223
H16 -330 -326 255
H17 259 -961 1136
H18 314 -663 -125
H19 -528 348 86
H20 593 -381 -455
H21 -121 334 -1004
H22 622 -1077 -1839
H23 2360 1753 -1348
H24 -1750 863 -822
H25 -94 179 844
H26 -136 2973 2156
H27 -430 183 1047